**Computed proton affinities (gas phase, 298.15 K, ±0.5 kcal/mol)**

CC(=O)c1cocc1-c1ccccc1:

| ion formed | atom | proton affinity (kcal/mol) |
| --- | --- | --- |
| CC(=[OH+])c1cocc1-c1ccccc1 | O | 213.6 |

CC(=O)c1cocc1C(C)(C)C:

| ion formed | atom | proton affinity (kcal/mol) |
| --- | --- | --- |
| CC(=[OH+])c1cocc1C(C)(C)C | O | 206.5 |

CC(=O)c1cocc1C(C)C:

| ion formed | atom | proton affinity (kcal/mol) |
| --- | --- | --- |
| CC(=[OH+])c1cocc1C(C)C | O | 207.2 |

CC(=O)c1cocc1C(F)(F)F:

| ion formed | atom | proton affinity (kcal/mol) |
| --- | --- | --- |
| CC(=[OH+])c1cocc1C(F)(F)F | O | 200.5 |